Calculated positions (Å), relaxed molecules. Atoms in no particular order

19
C6H9NO3
C 1.804 0.096 0.342
H 1.180 -0.426 -1.596
O 2.221 1.191 0.010
C -0.952 0.929 -0.238
H -1.333 2.734 -1.439
H -1.525 1.145 -2.348
C -1.450 1.659 -1.397
H 1.552 -1.272 1.845
C -1.096 -1.271 0.857
O -0.438 -2.007 1.557
H 2.546 0.102 2.228
O -2.351 1.188 -0.386
N 2.067 -0.462 1.549
H -0.474 1.497 0.552
H 1.165 -1.798 -0.471
H -1.122 -0.931 -1.197
C 0.935 -0.739 -0.584
H -2.165 -1.106 1.063
C -0.562 -0.527 -0.346

Bonds of each atom but hydrogen, with their lengths:
C1: O3 1.218, N13 1.356, C17 1.520
O3: C1 1.218
C4: C7 1.457, O12 1.430, H14 1.084, C19 1.511
C7: C4 1.457, H5 1.082, H6 1.084, O12 1.434
C9: O10 1.210, H18 1.101, C19 1.512
O10: C9 1.210
O12: C4 1.430, C7 1.434
N13: C1 1.356, H8 1.004, H11 1.004
C17: C1 1.520, H2 1.087, H15 1.090, C19 1.531
C19: C4 1.511, C9 1.512, H16 1.096, C17 1.531

Double bonds: C1=O3, C9=O10

C19 [C@@H]: H16, C9, C4 clockwise seen from C17

SMILES: NC(=O)C[C@@H](C=O)[C@H]1CO1

Atoms in the order of the SMILES: N13, C1, O3, C17, C19, C9, O10, C4, C7, O12

21
C8H10FNS
H 0.882 2.460 -1.798
H -2.597 1.099 -1.046
S 0.051 0.931 0.466
H -1.505 -1.455 -2.361
C 2.902 -1.455 2.920
C -0.434 0.823 -1.296
C 1.735 -0.612 2.650
H -0.402 2.130 -2.995
C -2.235 -0.753 -1.977
N 3.815 -2.133 3.128
F -0.951 3.146 -1.353
C -1.862 0.405 -1.433
C -0.033 -0.765 0.880
H 2.065 0.285 2.125
H 0.224 0.095 -1.775
H -0.779 -1.339 0.345
H 1.325 -0.289 3.609
C -0.158 2.170 -1.933
H 0.533 -2.383 2.065
H -3.276 -1.025 -2.059
C 0.701 -1.339 1.838

Bonds of each atom but hydrogen, with their lengths:
S3: C6 1.831, C13 1.748
C5: C7 1.465, N10 1.156
C6: S3 1.831, C12 1.494, H15 1.092, C18 1.515
C7: C5 1.465, H14 1.090, H17 1.092, C21 1.502
C9: H4 1.083, C12 1.333, H20 1.079
N10: C5 1.156
F11: C18 1.385
C12: H2 1.082, C6 1.494, C9 1.333
C13: S3 1.748, H16 1.083, C21 1.336
C18: H1 1.088, C6 1.515, H8 1.090, F11 1.385
C21: C7 1.502, C13 1.336, H19 1.082

Double bonds: C9=C12, C13=C21
Triple bond: C5#N10

C6 [C@@H]: H15, C18, S3 clockwise seen from C12
C13=C21 Z: S3 and C7 on the same side

SMILES: C=C[C@@H](CF)S/C=C\CC#N

Atoms in the order of the SMILES: C9, C12, C6, C18, F11, S3, C13, C21, C7, C5, N10

23
C6H15OP
H -0.456 -2.275 0.663
C -1.228 -1.994 -0.050
C -0.516 0.425 0.090
C 1.134 1.852 1.912
H 3.292 0.526 0.256
P 1.038 0.295 1.010
H -2.850 -0.103 -1.263
H -2.177 -1.185 -2.482
H -0.470 1.359 -0.479
H -1.412 -2.830 -0.725
H -1.658 0.502 -2.417
C -0.833 -0.752 -0.840
H 0.328 1.886 2.643
H 2.168 1.274 -0.901
O 1.169 -0.900 1.870
H 2.085 1.891 2.443
H 0.062 -0.984 -1.425
C 2.329 0.421 -0.243
H 2.347 -0.493 -0.834
H 1.056 2.710 1.246
C -1.942 -0.360 -1.811
H -2.149 -1.804 0.506
H -1.318 0.540 0.826

Bonds of each atom but hydrogen, with their lengths:
C2: H1 1.088, H10 1.090, C12 1.524, H22 1.092
C3: P6 1.811, H9 1.095, C12 1.533, H23 1.095
C4: P6 1.802, H13 1.089, H16 1.090, H20 1.089
P6: C3 1.811, C4 1.802, O15 1.478, C18 1.803
C12: C2 1.524, C3 1.533, H17 1.094, C21 1.525
O15: P6 1.478
C18: H5 1.090, P6 1.803, H14 1.089, H19 1.089
C21: H7 1.091, H8 1.089, H11 1.091, C12 1.525

Double bond: P6=O15

SMILES: CC(C)CP(C)(C)=O

Atoms in the order of the SMILES: C21, C12, C2, C3, P6, C18, C4, O15

17
C5H9NO2
H 0.730 -1.952 0.957
H 1.811 1.903 0.100
C 0.084 3.096 0.232
H 0.095 -4.043 0.056
C 0.741 1.940 0.258
H 0.280 0.290 1.541
C 0.098 0.610 0.508
C 0.066 -2.452 -0.999
H 0.607 4.024 0.053
O -0.147 -3.790 -0.838
H -0.143 -2.114 -2.002
H -0.982 3.135 0.401
H -1.727 -0.258 0.489
C 0.521 -1.623 -0.060
O 0.802 -0.315 -0.350
H -1.521 0.900 -0.653
N -1.314 0.646 0.305

Bonds of each atom but hydrogen, with their lengths:
C3: C5 1.330, H9 1.080, H12 1.080
C5: H2 1.082, C3 1.330, C7 1.498
C7: C5 1.498, H6 1.097, O15 1.445, N17 1.427
C8: O10 1.364, H11 1.079, C14 1.333
O10: H4 0.960, C8 1.364
C14: H1 1.089, C8 1.333, O15 1.369
O15: C7 1.445, C14 1.369
N17: C7 1.427, H13 1.011, H16 1.012

Double bonds: C3=C5, C8=C14

C7 [C@@H]: H6, N17, O15 clockwise seen from C5
C14=C8 E: O15 and O10 on opposite sides

SMILES: C=C[C@@H](N)O/C=C/O

Atoms in the order of the SMILES: C3, C5, C7, N17, O15, C14, C8, O10

17
C5H8O4
H 2.358 -2.604 2.599
C -1.077 0.114 -1.357
H 0.876 -1.094 -0.115
O 0.488 -1.471 3.153
O -1.490 0.342 -0.016
H -0.717 2.490 -2.325
C 0.354 -0.968 0.818
H -1.225 -0.127 1.925
H -0.139 2.500 -0.642
H 1.028 2.493 -1.982
C 0.061 2.132 -1.647
O 0.127 0.714 -1.669
H -0.951 -0.956 -1.520
O 2.051 -2.257 1.752
H -1.895 0.516 -1.956
C 0.924 -1.562 2.030
C -0.777 -0.261 0.951

Bonds of each atom but hydrogen, with their lengths:
C2: O5 1.422, O12 1.381, H13 1.090, H15 1.091
O4: C16 1.208
O5: C2 1.422, C17 1.344
C7: H3 1.076, C16 1.465, C17 1.340
C11: H6 1.092, H9 1.089, H10 1.085, O12 1.420
O12: C2 1.381, C11 1.420
O14: H1 0.965, C16 1.353
C16: O4 1.208, C7 1.465, O14 1.353
C17: O5 1.344, C7 1.340, H8 1.080

Double bonds: O4=C16, C7=C17

C17=C7 E: O5 and C16 on opposite sides

SMILES: COCO/C=C/C(=O)O

Atoms in the order of the SMILES: C11, O12, C2, O5, C17, C7, C16, O4, O14

16
C6H7N3
N -0.553 -3.164 0.737
N -0.145 3.248 2.823
H 1.586 1.473 0.770
C -0.843 -2.280 0.051
H 1.697 0.573 -1.270
H -1.443 0.917 0.673
H 1.707 -0.881 -0.246
C -1.143 -1.127 -0.824
H 1.163 -0.972 -1.934
C 0.153 2.485 2.002
N -0.195 -0.049 -0.665
C 0.535 1.551 0.999
H -1.138 -1.470 -1.857
C 1.172 -0.353 -1.041
H -2.143 -0.766 -0.594
C -0.407 0.816 0.375

Bonds of each atom but hydrogen, with their lengths:
N1: C4 1.156
N2: C10 1.160
C4: N1 1.156, C8 1.478
C8: C4 1.478, N11 1.444, H13 1.088, H15 1.088
C10: N2 1.160, C12 1.423
N11: C8 1.444, C14 1.450, C16 1.369
C12: H3 1.078, C10 1.423, C16 1.348
C14: H5 1.089, H7 1.094, H9 1.087, N11 1.450
C16: H6 1.083, N11 1.369, C12 1.348

Double bond: C12=C16
Triple bonds: N1#C4, N2#C10

C16=C12 E: N11 and C10 on opposite sides

SMILES: CN(/C=C/C#N)CC#N

Atoms in the order of the SMILES: C14, N11, C16, C12, C10, N2, C8, C4, N1

26
C10H12ClNO2
N -1.080 0.461 -0.549
H 1.024 1.861 1.962
Cl 5.209 0.239 0.156
H -0.830 0.327 2.551
C -0.575 -0.325 1.716
H -3.009 0.145 -3.330
C 1.549 1.018 1.531
H -0.083 0.526 -0.655
H -1.574 -0.801 -2.917
C 3.550 0.074 0.615
O -3.235 -1.197 -1.793
O -2.776 -0.149 0.807
H 1.069 -2.214 0.663
H -3.344 -0.885 -0.885
C 2.881 1.159 1.164
H -2.807 1.393 -1.199
H 3.400 2.096 1.305
C -1.951 0.878 -1.637
C 1.574 -1.267 0.803
C -2.435 -0.273 -2.497
C 2.907 -1.144 0.432
H 3.445 -1.978 0.008
C -1.575 0.001 0.615
C 0.876 -0.192 1.356
H -0.806 -1.342 2.033
H -1.402 1.587 -2.254

Bonds of each atom but hydrogen, with their lengths:
N1: H8 1.005, C18 1.455, C23 1.346
Cl3: C10 1.729
C5: H4 1.090, C23 1.523, C24 1.501, H25 1.090
C7: H2 1.083, C15 1.389, C24 1.396
C10: Cl3 1.729, C15 1.388, C21 1.389
O11: H14 0.966, C20 1.410
O12: C23 1.225
C15: C7 1.389, C10 1.388, H17 1.080
C18: N1 1.455, H16 1.091, C20 1.516, H26 1.088
C19: H13 1.082, C21 1.389, C24 1.396
C20: H6 1.095, H9 1.094, O11 1.410, C18 1.516
C21: C10 1.389, C19 1.389, H22 1.079
C23: N1 1.346, C5 1.523, O12 1.225
C24: C5 1.501, C7 1.396, C19 1.396

Double bond: O12=C23
Aromatic bonds: C7:C15, C7:C24, C10:C15, C10:C21, C19:C21, C19:C24

SMILES: O=C(Cc1ccc(Cl)cc1)NCCO

Atoms in the order of the SMILES: O12, C23, C5, C24, C7, C15, C10, Cl3, C21, C19, N1, C18, C20, O11

24
C7H13NO2Si
H 0.478 -2.099 -2.189
C 0.020 0.839 0.483
Si -0.635 -0.418 -0.770
H -2.302 1.122 -1.771
O 0.685 0.042 3.915
N 1.137 1.698 0.026
H 1.194 -0.801 1.547
H -1.865 -0.157 -2.902
H 1.552 -0.735 -1.892
C 0.811 -1.390 -1.431
H -2.682 -0.937 0.526
C -1.470 0.525 -2.148
C -1.849 -1.514 0.122
H -1.374 -2.039 0.951
H 0.488 1.831 3.014
C 1.003 0.269 1.552
H -0.786 1.431 0.930
H -0.774 1.199 -2.650
H 1.313 -1.959 -0.647
C 0.707 0.750 2.940
H 1.263 2.239 -0.815
O 3.268 1.245 0.927
H -2.264 -2.265 -0.552
C 2.078 1.125 0.834

Bonds of each atom but hydrogen, with their lengths:
C2: Si3 1.892, N6 1.481, C16 1.560, H17 1.095
Si3: C2 1.892, C10 1.863, C12 1.867, C13 1.863
O5: C20 1.205
N6: C2 1.481, H21 1.008, C24 1.366
C10: H1 1.090, Si3 1.863, H9 1.091, H19 1.091
C12: Si3 1.867, H4 1.091, H8 1.091, H18 1.091
C13: Si3 1.863, H11 1.091, H14 1.090, H23 1.091
C16: C2 1.560, H7 1.087, C20 1.499, C24 1.550
C20: O5 1.205, H15 1.105, C16 1.499
O22: C24 1.200
C24: N6 1.366, C16 1.550, O22 1.200

Double bonds: O5=C20, O22=C24

SMILES: C[Si](C)(C)[C@@H]1NC(=O)[C@H]1C=O

Atoms in the order of the SMILES: C10, Si3, C12, C13, C2, N6, C24, O22, C16, C20, O5